Deprotonation enthalpies, computed (gas phase, 298.15 K, ±0.6 kcal/mol)

CC(=O)Oc1ccnc(N(C)C)c1:

ion formed: atom, deprotonation enthalpy (kcal/mol)
- [CH2-]C(=O)Oc1ccnc(N(C)C)c1: C, 357.4

Cc1ccc(C=CC(O)P(C)C)cc1:

- Cc1ccc(C=CC([O-])P(C)C)cc1: O, 356.5

COC(=O)c1ccc(N[N+](=O)[O-])o1:

- COC(=O)c1ccc([N-][N+](=O)[O-])o1: N, 318.4